## House of single atoms of S, S16, calculated

Start (Å):
S (-4.59, -0.05, 0.04); S (-2.47, -0.05, 0.11); S (-0.27, -0.05, -0.05); S (1.85, 0.10, 0.09); S (4.10, -0.08, -0.10); S (4.61, 1.61, 0.08); S (4.48, 3.76, -0.10); S (4.49, 5.94, 0.06); S (3.25, 7.47, 0.02); S (1.79, 9.03, 0.10); S (0.26, 10.61, -0.01); S (-1.39, 9.54, 0.06); S (-2.73, 7.95, -0.01); S (-4.35, 6.34, -0.05); S (-4.68, 4.37, 0.03); S (-4.66, 2.15, 0.01)

Relaxed: S4 and 4 S3
Energy released: 934 kJ/mol, ±2%

Heated to 2200 K, 1.5 ps at each temperature: S7 and 3 S3

---

## Wheel of single atoms of Br and K, K18Br8

Start (Å):
K 8.26 2.95 -0.04
Br 6.73 5.60 0.01
K 4.46 7.95 -0.03
Br 1.52 8.70 0.08
Br -1.45 8.57 -0.03
K -4.43 7.89 0.04
Br -6.57 5.64 0.00
K -8.31 2.94 -0.03
Br -8.95 0.05 0.06
K -8.13 -3.01 -0.12
K -6.65 -5.70 0.01
Br -4.58 -7.86 -0.00
K -1.47 -8.69 0.05
K 1.47 -8.59 0.04
K 4.46 -7.79 -0.04
Br 6.71 -5.50 -0.01
K 8.16 -3.02 0.12
Br -6.06 0.07 -0.07
K -3.04 -0.02 0.10
K -0.08 0.07 -0.04
K 3.02 -0.00 -0.05
K 6.09 -0.05 -0.11
K -0.03 -6.03 -0.05
K 0.11 -2.98 -0.09
K -0.02 2.95 0.07
K -0.03 6.09 0.08

Relaxed: K18Br8
Energy released: 14.0 eV, ±2%

Relaxed positions (Å):
K 4.54 1.20 -1.98
Br 5.17 4.28 -1.89
K 5.33 7.25 -1.44
Br 2.87 7.63 0.27
Br -3.05 8.40 1.27
K -5.16 6.35 0.76
Br -4.93 3.71 -0.74
K -5.53 0.81 -1.67
Br -5.57 -1.77 0.01
K -2.39 -1.56 0.14
K -5.25 -4.81 0.03
Br -4.71 -6.82 2.29
K -2.71 -8.57 0.65
K 1.50 -7.88 1.59
K -0.16 -5.30 -1.43
Br 2.82 -5.65 -0.17
K 3.91 -3.11 -1.68
Br -2.53 0.41 -2.42
K -1.81 3.12 -0.96
K 0.44 -0.63 -2.85
K 1.15 0.81 1.85
K 5.28 -0.73 2.07
K -2.07 -5.47 3.32
K 1.64 -3.46 1.99
K 2.57 4.46 -0.07
K -0.15 7.59 1.02